**Geometry and vibrations (computed, gas phase, Å, at the energy minimum)**

**CNc1nsc([C@@H](O)[C@H]2CCCCO[C@@H]2C)n1, C11H19N3O2S**

Harmonic vibrations (cm^-1): 18, 36, 62, 85, 112, 142, 156, 161, 186, 210, 219, 238, 239, 274, 288, 321, 327, 358, 372, 387, 425, 462, 473, 505, 526, 533, 570, 603, 670, 724, 756, 799, 814, 829, 855, 871, 874, 940, 958, 983, 992, 1010, 1044, 1060, 1089, 1113, 1119, 1137, 1147, 1161, 1164, 1171, 1190, 1194, 1235, 1242, 1277, 1287, 1320, 1321, 1330, 1341, 1356, 1376, 1387, 1401, 1407, 1413, 1415, 1418, 1446, 1460, 1476, 1484, 1485, 1493, 1495, 1498, 1504, 1513, 1523, 1560, 1609, 3016, 3017, 3024, 3029, 3030, 3032, 3033, 3038, 3044, 3068, 3078, 3081, 3086, 3112, 3116, 3131, 3154, 3655, 3736
Zero-point energy: 804.5 kJ/mol
Entropy at 298.15 K (vibrations below 60 cm^-1 counted as 60): 550.7 J/(mol K)
Rotational constants (GHz): 0.791, 0.236, 0.229

36
CNc1nsc([C@@H](O)[C@H]2CCCCO[C@@H]2C)n1 C11H19N3O2S
O 1.2644 1.9087 1.7221
C 0.2700 1.1903 -0.4231
H 0.5232 3.6532 0.8570
H 2.8571 1.8239 -1.2444
H -2.0026 -4.0218 -1.6229
H -0.1462 -6.0058 -0.4953
C -1.7056 2.0358 0.9675
H -0.8890 -0.4979 -2.6755
C -1.1283 -5.5431 -0.4412
H 0.0641 2.1135 -0.9745
H -2.6906 1.7213 1.3171
C -0.9765 2.7292 2.1102
O -0.4262 0.3417 -2.5618
C 2.5739 2.2543 -0.2843
C -0.2916 -3.3136 -0.8861
H -1.5100 3.6430 2.3837
H -1.6661 0.3068 -0.2824
H 1.9774 0.4238 0.6417
C 1.5337 1.3996 0.4252
H 0.8869 3.6978 2.5793
N 0.7030 -3.4841 -0.0430
H -1.3576 -5.3579 0.6099
H 1.5208 0.3145 -1.9532
C -0.9765 0.8263 0.3860
H -0.9664 2.0848 2.9919
H -0.7093 0.1283 1.1839
N -1.1327 -4.3259 -1.2253
H -1.8628 -6.2258 -0.8579
C 0.4558 -1.2708 -1.0477
S 1.5173 -2.0467 0.0482
N -0.4734 -2.0825 -1.4756
H 3.4666 2.3349 0.3326
H -1.8793 2.7522 0.1588
C 0.4632 3.0804 1.7873
H 2.1907 3.2572 -0.4726
C 0.5228 0.1542 -1.5357

**CNc1nsc2c1CCOCC2, C8H12N2OS**

Harmonic vibrations (cm^-1): 64, 100, 130, 165, 181, 210, 237, 270, 321, 346, 407, 419, 463, 486, 529, 564, 592, 624, 680, 744, 802, 822, 894, 922, 964, 1006, 1022, 1061, 1085, 1101, 1134, 1158, 1175, 1182, 1220, 1246, 1259, 1315, 1335, 1363, 1384, 1398, 1418, 1427, 1453, 1470, 1473, 1490, 1494, 1499, 1508, 1517, 1555, 1623, 3004, 3007, 3026, 3028, 3035, 3073, 3082, 3094, 3097, 3111, 3149, 3615
Zero-point energy: 524.1 kJ/mol
Entropy at 298.15 K (vibrations below 60 cm^-1 counted as 60): 433.9 J/(mol K)
Rotational constants (GHz): 1.400, 0.632, 0.451

24
CNc1nsc2c1CCOCC2 C8H12N2OS
H 1.1604 2.4414 0.4571
H -2.7488 -1.3115 0.0039
H 0.8653 0.7200 1.6867
C -0.1656 0.2156 -0.1026
H -0.8776 0.5980 1.8874
N 0.2940 1.0716 -2.2408
C 0.5141 1.1600 -0.9446
C -1.1988 -2.6641 0.5676
S -0.7503 -0.1767 -2.5164
H -2.1452 -2.3057 -1.3130
N 1.4038 2.0943 -0.4548
C 0.1672 -1.2631 1.9316
C -0.0156 0.1469 1.3885
H 2.4440 2.6249 -2.1761
H -1.8678 -3.5052 0.7447
H 2.5639 3.7675 -0.8311
C 1.8929 3.1068 -1.3734
H -0.2527 -3.0504 0.1725
H 0.3928 -1.2089 2.9958
C -1.8400 -1.7231 -0.4412
C -0.9409 -0.6073 -0.8734
H 1.0069 -1.7504 1.4237
O -0.9895 -2.0708 1.8325
H 1.0874 3.6902 -1.8246